Reaction enthalpies from bond strengths, computed (isolated molecules, 298.15 K, bond dissociation enthalpies in kcal/mol, from a machine-learned potential, ±0.5 kcal/mol)

CC#CCCO[N+](=O)[O-] + O (water) → O=[N+]([O-])OCCO + C#CC (propyne): ΔH 14.8 kcal/mol
  broken: C-C in CC#CCCO[N+](=O)[O-] 124.6, O-H in O (water) 118.6
  formed: C-O in O=[N+]([O-])OCCO 95.0, C-H in C#CC (propyne) 133.4

CC(CO)O[N+](=O)[O-] + N (ammonia) → CN (methylamine) + O=[N+]([O-])OCCO: ΔH 15.1 kcal/mol
  broken: C-C in CC(CO)O[N+](=O)[O-] 91.7, N-H in N (ammonia) 107.2
  formed: C-N in CN (methylamine) 84.2, C-H in O=[N+]([O-])OCCO 99.6

CC(F)O[N+](=O)[O-] + O (water) → CC(F)OO + O=[NH+][O-]: ΔH 41.2 kcal/mol
  broken: O-N in CC(F)O[N+](=O)[O-] 37.1, O-H in O (water) 118.6
  formed: O-O in CC(F)OO 44.1, N-H in O=[NH+][O-] 70.4